**Computed dissociation curves (gas phase, molecules kept rigid in the shapes that they have in contact, zero with the same shapes far apart, from a machine-learned potential, ±0.4 kJ/mol)**

C[O-] and N, O···H:

| distance (Å) | energy (kJ/mol) |
| --- | --- |
| 1.30 | -29.1 |
| 1.50 | -58.7 |
| 1.70 | -65.1 |
| 1.90 | -61.8 |
| 2.10 | -55.0 |
| 2.40 | -44.0 |
| 2.70 | -34.6 |
| 3.20 | -23.5 |
| 3.70 | -16.7 |
| 4.70 | -9.4 |
| 5.70 | -5.9 |
| 7.70 | -3.0 |

N#Cc1ccccc1 and O=S=O, N···S:

| distance (Å) | energy (kJ/mol) |
| --- | --- |
| 2.62 | -11.9 |
| 2.82 | -19.0 |
| 3.02 | -20.8 |
| 3.22 | -19.7 |
| 3.42 | -17.5 |
| 3.72 | -13.9 |
| 4.02 | -10.7 |
| 4.52 | -7.0 |
| 5.02 | -4.6 |
| 6.02 | -2.2 |
| 7.02 | -1.3 |
| 9.02 | -0.6 |

C=CC(=O)OC and CC#N, O···C:

| distance (Å) | energy (kJ/mol) |
| --- | --- |
| 2.66 | -7.7 |
| 2.86 | -17.5 |
| 3.06 | -19.6 |
| 3.26 | -18.5 |
| 3.46 | -16.2 |
| 3.76 | -12.6 |
| 4.06 | -9.6 |
| 4.56 | -6.1 |
| 5.06 | -4.0 |
| 6.06 | -1.9 |
| 7.06 | -1.1 |
| 9.06 | -0.4 |